# Bond lengths and angles (calculated, gas phase, atoms numbered as in the SMILES, hydrogens last)

## FC(F)(F)O[C@H]1CCC[C@@H](/N=C/c2ccsn2)C1

bond: length (Å)
- F1-C2: 1.342
- C2-F3: 1.342
- C2-F4: 1.321
- C2-O5: 1.331
- O5-C6: 1.451
- C6-C7: 1.514
- C7-C8: 1.526
- C8-C9: 1.525
- C9-C10: 1.525
- C10-N11: 1.451
- N11=C12: 1.271
- C12-C13: 1.465
- C13:C14: 1.421
- C14:C15: 1.366
- C15:S16: 1.702
- S16:N17: 1.639
- C10-C18: 1.527
- C18-C6: 1.516
- N17:C13: 1.325
- C6-H19: 1.092
- C7-H20: 1.092
- C7-H21: 1.090
- C8-H22: 1.090
- C8-H23: 1.094
- C9-H24: 1.091
- C9-H25: 1.093
- C10-H26: 1.101
- C12-H27: 1.094
- C14-H28: 1.077
- C15-H29: 1.077
- C18-H30: 1.092
- C18-H31: 1.090

angle: value (degrees)
- F1-C2-F3: 106.0
- F1-C2-F4: 108.2
- F1-C2-O5: 112.9
- F3-C2-F4: 108.1
- F3-C2-O5: 112.7
- F4-C2-O5: 108.8
- C2-O5-C6: 115.4
- O5-C6-C7: 107.8
- O5-C6-C18: 108.7
- C7-C6-C18: 112.0
- C6-C7-C8: 110.0
- C7-C8-C9: 111.3
- C8-C9-C10: 110.9
- C9-C10-N11: 109.5

## FC(F)(F)O[C@H]1CCC[C@@H](/N=C\c2ccsn2)C1

bond: length (Å)
- F1-C2: 1.323
- C2-F3: 1.341
- C2-F4: 1.343
- C2-O5: 1.330
- O5-C6: 1.453
- C6-C7: 1.514
- C7-C8: 1.527
- C8-C9: 1.525
- C9-C10: 1.523
- C10-N11: 1.455
- N11=C12: 1.273
- C12-C13: 1.479
- C13:C14: 1.423
- C14:C15: 1.367
- C15:S16: 1.697
- S16:N17: 1.636
- C10-C18: 1.529
- C18-C6: 1.515
- N17:C13: 1.329
- C6-H19: 1.092
- C7-H20: 1.090
- C7-H21: 1.093
- C8-H22: 1.094
- C8-H23: 1.090
- C9-H24: 1.093
- C9-H25: 1.091
- C10-H26: 1.094
- C12-H27: 1.089
- C14-H28: 1.079
- C15-H29: 1.077
- C18-H30: 1.092
- C18-H31: 1.088

angle: value (degrees)
- F1-C2-F3: 108.1
- F1-C2-F4: 107.9
- F1-C2-O5: 108.7
- F3-C2-F4: 106.0
- F3-C2-O5: 113.1
- F4-C2-O5: 112.7
- C2-O5-C6: 115.5
- O5-C6-C7: 107.5
- O5-C6-C18: 109.1
- C7-C6-C18: 112.0
- C6-C7-C8: 110.2
- C7-C8-C9: 111.4
- C8-C9-C10: 110.5
- C9-C10-N11: 109.3

## CC(C)[C@H]1Cc2cc(C(=O)CN3CCN(C(=O)O)C3)ccc2S1

bond: length (Å)
- C1-C2: 1.526
- C2-C3: 1.524
- C2-C4: 1.523
- C4-C5: 1.530
- C5-C6: 1.503
- C6:C7: 1.384
- C7:C8: 1.400
- C8-C9: 1.485
- C9=O10: 1.216
- C9-C11: 1.524
- C11-N12: 1.451
- N12-C13: 1.460
- C13-C14: 1.520
- C14-N15: 1.455
- N15-C16: 1.343
- C16=O17: 1.212
- C16-O18: 1.357
- N15-C19: 1.451
- C8:C20: 1.399
- C20:C21: 1.386
- C21:C22: 1.393
- C22-S23: 1.751
- S23-C4: 1.838
- C22:C6: 1.398
- C19-N12: 1.458
- C1-H24: 1.089
- C1-H25: 1.092
- C1-H26: 1.089
- C2-H27: 1.094
- C3-H28: 1.092
- C3-H29: 1.089
- C3-H30: 1.090
- C4-H31: 1.094
- C5-H32: 1.096
- C5-H33: 1.089
- C7-H34: 1.081
- C11-H35: 1.098
- C11-H36: 1.092
- C13-H37: 1.088
- C13-H38: 1.100
- C14-H39: 1.090
- C14-H40: 1.087
- O18-H41: 0.963
- C19-H42: 1.088
- C19-H43: 1.101
- C20-H44: 1.081
- C21-H45: 1.081

angle: value (degrees)
- C1-C2-C3: 110.3
- C1-C2-C4: 110.0
- C3-C2-C4: 111.3
- C2-C4-C5: 114.9
- C2-C4-S23: 111.7
- C5-C4-S23: 105.1
- C4-C5-C6: 107.0
- C5-C6-C7: 127.2
- C5-C6-C22: 113.1
- C7-C6-C22: 119.7
- C6-C7-C8: 119.9
- C7-C8-C9: 122.1
- C7-C8-C20: 119.7
- C9-C8-C20: 118.2

## CC(=O)CNC(=O)NCC(N)=O

bond: length (Å)
- C1-C2: 1.502
- C2=O3: 1.212
- C2-C4: 1.513
- C4-N5: 1.436
- N5-C6: 1.365
- C6=O7: 1.227
- C6-N8: 1.367
- N8-C9: 1.450
- C9-C10: 1.527
- C10-N11: 1.353
- C10=O12: 1.218
- C1-H13: 1.090
- C1-H14: 1.090
- C1-H15: 1.085
- C4-H16: 1.093
- C4-H17: 1.093
- N5-H18: 1.009
- N8-H19: 1.005
- C9-H20: 1.085
- C9-H21: 1.088
- N11-H22: 1.004
- N11-H23: 1.009

angle: value (degrees)
- C1-C2-O3: 122.8
- C1-C2-C4: 116.2
- O3-C2-C4: 121.0
- C2-C4-N5: 109.7
- C4-N5-C6: 119.2
- N5-C6-O7: 122.3
- N5-C6-N8: 115.0
- O7-C6-N8: 122.7
- C6-N8-C9: 120.3
- N8-C9-C10: 113.2
- C9-C10-N11: 114.3
- C9-C10-O12: 121.7
- N11-C10-O12: 124.0

## CN(C)c1ccccc1Cl

bond: length (Å)
- C1-N2: 1.459
- N2-C3: 1.449
- N2-C4: 1.409
- C4:C5: 1.399
- C5:C6: 1.390
- C6:C7: 1.387
- C7:C8: 1.390
- C8:C9: 1.387
- C9-Cl10: 1.732
- C9:C4: 1.405
- C1-H11: 1.085
- C1-H12: 1.098
- C1-H13: 1.089
- C3-H14: 1.089
- C3-H15: 1.088
- C3-H16: 1.099
- C5-H17: 1.079
- C6-H18: 1.081
- C7-H19: 1.080
- C8-H20: 1.080

angle: value (degrees)
- C1-N2-C3: 110.6
- C1-N2-C4: 114.1
- C3-N2-C4: 115.6
- N2-C4-C5: 122.6
- N2-C4-C9: 120.4
- C5-C4-C9: 117.0
- C4-C5-C6: 121.6
- C5-C6-C7: 120.3
- C6-C7-C8: 119.3
- C7-C8-C9: 120.1
- C8-C9-Cl10: 117.8
- C8-C9-C4: 121.7
- Cl10-C9-C4: 120.4

## O=C=C(CB(O)O)B(O)O

bond: length (Å)
- O1=C2: 1.162
- C2=C3: 1.317
- C3-C4: 1.531
- C4-B5: 1.586
- B5-O6: 1.363
- B5-O7: 1.358
- C3-B8: 1.540
- B8-O9: 1.374
- B8-O10: 1.366
- C4-H11: 1.089
- C4-H12: 1.093
- O6-H13: 0.960
- O7-H14: 0.965
- O9-H15: 0.960
- O10-H16: 0.957

angle: value (degrees)
- O1-C2-C3: 177.5
- C2-C3-C4: 119.8
- C2-C3-B8: 115.9
- C4-C3-B8: 124.3
- C3-C4-B5: 113.6
- C4-B5-O6: 117.8
- C4-B5-O7: 123.5
- O6-B5-O7: 118.7
- C3-B8-O9: 116.9
- C3-B8-O10: 126.5
- O9-B8-O10: 116.6